Enthalpies of isomers of C7H6F3N7 (computed, isolated molecules, 298.15 K, ±0.3 kcal/mol)

isomer	relative enthalpy (kcal/mol)
Cn1cnc(/N=C(/F)c2n[nH]nc2C(F)F)n1	2.0
Cn1cnc(/N=C(\F)c2n[nH]nc2C(F)F)n1	0.0